# Computed reaction energies (gas phase, 298.15 K, from a machine-learned potential, ±2 kJ/mol)

{"reaction": "CCC(C)CCN + C ⇌ CC + CC(C)CCN", "type": "exchange of groups with methane", "delta_h_kj_per_mol": 8}
{"reaction": "CCC(C)CCN + C ⇌ CC + CCCCCN", "type": "exchange of groups with methane", "delta_h_kj_per_mol": 13}
{"reaction": "CCC(C)CCN + ClCl ⇌ CCC(CCl)CCN + Cl", "type": "chlorination of a saturated carbon", "delta_h_kj_per_mol": -121}
{"reaction": "CCC(C)CCN + ClCl ⇌ CCC(C)CC(N)Cl + Cl", "type": "chlorination of a saturated carbon", "delta_h_kj_per_mol": -155}
{"reaction": "OCC1OC1O + O ⇌ OCC(O)C(O)O", "type": "opening of the epoxide with water", "delta_h_kj_per_mol": -100}
{"reaction": "OCC1OC1O ⇌ O=C1OC1CO + [H][H]", "type": "loss of hydrogen from the alcohol", "delta_h_kj_per_mol": 78}
{"reaction": "OCC1OC1O ⇌ C=C1OC1O + O", "type": "loss of water", "delta_h_kj_per_mol": 72}
{"reaction": "OCC1OC1O + ClCl ⇌ OC(Cl)C1OC1O + Cl", "type": "chlorination of a saturated carbon", "delta_h_kj_per_mol": -132}
{"reaction": "CCCSCC(=O)OC + ClCl ⇌ CCCSCC(=O)OCCl + Cl", "type": "chlorination of a saturated carbon", "delta_h_kj_per_mol": -119}
{"reaction": "CCCSCC(=O)OC + OO ⇌ CCCS(=O)CC(=O)OC + O", "type": "oxidation of the sulfur atom with hydrogen peroxide", "delta_h_kj_per_mol": -213}
{"reaction": "CCCSCC(=O)OC + C ⇌ CC + CCSCC(=O)OC", "type": "exchange of groups with methane", "delta_h_kj_per_mol": 11}
{"reaction": "CCCSCC(=O)OC + O ⇌ CCCSCC(=O)O + CO", "type": "hydrolysis of the C(=O)-O bond", "delta_h_kj_per_mol": 21}
{"reaction": "Cc1nc(O)co1 + ClCl ⇌ Oc1coc(CCl)n1 + Cl", "type": "chlorination of a saturated carbon", "delta_h_kj_per_mol": -99}
{"reaction": "Cc1nc(O)co1 + ClCl ⇌ Cc1nc(O)c(Cl)o1 + Cl", "type": "chlorination of the aromatic ring", "delta_h_kj_per_mol": -103}
{"reaction": "Cc1nc(O)co1 + O[N+](=O)[O-] ⇌ Cc1nc(O)c([N+](=O)[O-])o1 + O", "type": "nitration of the aromatic ring with nitric acid", "delta_h_kj_per_mol": -117}
{"reaction": "OC(S)CBr + Cl ⇌ OC(S)CCl + Br", "type": "exchange of bromine for chlorine", "delta_h_kj_per_mol": 9}
{"reaction": "OC(S)CBr + N ⇌ NCC(O)S + Br", "type": "exchange of bromine for amino", "delta_h_kj_per_mol": 9}
{"reaction": "OC(S)CBr ⇌ C=C(O)S + Br", "type": "loss of hydrogen bromide", "delta_h_kj_per_mol": 57}
{"reaction": "OC(S)CBr + ClCl ⇌ OC(S)(Cl)CBr + Cl", "type": "chlorination of a saturated carbon", "delta_h_kj_per_mol": -127}
{"reaction": "N#CCCS(=O)(=O)O + ClCl ⇌ N#CCC(Cl)S(=O)(=O)O + Cl", "type": "chlorination of a saturated carbon", "delta_h_kj_per_mol": -95}
{"reaction": "N#CCCS(=O)(=O)O + ClCl ⇌ N#CC(Cl)CS(=O)(=O)O + Cl", "type": "chlorination of a saturated carbon", "delta_h_kj_per_mol": -91}
{"reaction": "N#CCCS(=O)(=O)O + O ⇌ NC(=O)CCS(=O)(=O)O", "type": "addition of water to the C≡N bond", "delta_h_kj_per_mol": -100}
{"reaction": "N#CCCS(=O)(=O)O + C ⇌ C#N + CCCS(=O)(=O)O", "type": "exchange of groups with methane", "delta_h_kj_per_mol": 32}
{"reaction": "COCOC(=O)NCN + O ⇌ COCO + NCNC(=O)O", "type": "hydrolysis of the C(=O)-O bond", "delta_h_kj_per_mol": 3}
{"reaction": "COCOC(=O)NCN + O ⇌ COCOC(=O)O + NCN", "type": "hydrolysis of the C(=O)-N bond", "delta_h_kj_per_mol": 38}
{"reaction": "COCOC(=O)NCN + ClCl ⇌ COC(Cl)OC(=O)NCN + Cl", "type": "chlorination of a saturated carbon", "delta_h_kj_per_mol": -129}
{"reaction": "COCOC(=O)NCN + ClCl ⇌ COCOC(=O)NC(N)Cl + Cl", "type": "chlorination of a saturated carbon", "delta_h_kj_per_mol": -126}
{"reaction": "NCCC(O)CO + C ⇌ CC(O)CO + CCN", "type": "exchange of groups with methane", "delta_h_kj_per_mol": 26}
{"reaction": "NCCC(O)CO + C ⇌ CCC(O)CO + CN", "type": "exchange of groups with methane", "delta_h_kj_per_mol": 34}
{"reaction": "NCCC(O)CO + ClCl ⇌ NCCC(O)(Cl)CO + Cl", "type": "chlorination of a saturated carbon", "delta_h_kj_per_mol": -146}
{"reaction": "NCCC(O)CO ⇌ C=C(O)CCN + O", "type": "loss of water", "delta_h_kj_per_mol": 21}
{"reaction": "C=CCOCC=CSC + BrBr ⇌ C=CCOCC(Br)C(Br)SC", "type": "addition of bromine to the C=C bond", "delta_h_kj_per_mol": -107}
{"reaction": "C=CCOCC=CSC + Cl ⇌ CSC=CCOCC(C)Cl", "type": "addition of hydrogen chloride to the C=C bond", "delta_h_kj_per_mol": -76}
{"reaction": "C=CCOCC=CSC + O ⇌ CSC=CCOCCCO", "type": "addition of water to the C=C bond", "delta_h_kj_per_mol": -45}
{"reaction": "C=CCOCC=CSC + Cl ⇌ C=CCOCCC(Cl)SC", "type": "addition of hydrogen chloride to the C=C bond", "delta_h_kj_per_mol": -61}
{"reaction": "C=CC=CC(=O)C(F)F + Cl ⇌ CC(Cl)C=CC(=O)C(F)F", "type": "addition of hydrogen chloride to the C=C bond", "delta_h_kj_per_mol": -48}
{"reaction": "C=CC=CC(=O)C(F)F + CN ⇌ C=CC=CC(=NC)C(F)F + O", "type": "imine formation with methylamine", "delta_h_kj_per_mol": -18}
{"reaction": "C=CC=CC(=O)C(F)F + Br ⇌ C=CC(Br)CC(=O)C(F)F", "type": "addition of hydrogen bromide to the C=C bond", "delta_h_kj_per_mol": -43}
{"reaction": "C=CC=CC(=O)C(F)F + O ⇌ C=CC(O)CC(=O)C(F)F", "type": "addition of water to the C=C bond", "delta_h_kj_per_mol": -18}
{"reaction": "BrCCC(Br)Br + Cl ⇌ ClC(Br)CCBr + Br", "type": "exchange of bromine for chlorine", "delta_h_kj_per_mol": 7}
{"reaction": "BrCCC(Br)Br ⇌ C=CC(Br)Br + Br", "type": "loss of hydrogen bromide", "delta_h_kj_per_mol": 76}
{"reaction": "BrCCC(Br)Br + C ⇌ BrCBr + CCCBr", "type": "exchange of groups with methane", "delta_h_kj_per_mol": 26}
{"reaction": "BrCCC(Br)Br + Cl ⇌ ClCCC(Br)Br + Br", "type": "exchange of bromine for chlorine", "delta_h_kj_per_mol": 9}